**Isomers of C15H23N7O, calculated (isolated molecules, 298.15 K, machine-learned potential, ±1 kcal/mol)**

isomer,relative enthalpy (kcal/mol)
CN[C@H]1C[C@@](C)(CCCc2cnncn2)[C@]1(N)Cc1ncon1,11.9
CO[C@H](c1ccn[nH]1)[C@@H](C)c1cnc(C[C@@H]2CN(C)CN2)nn1,0.0
CN([C@H](NCc1ccccc1)O/N=C/c1nn[nH]n1)C(C)(C)C,23.2
C[C@]1(NN)CCN[C@H](NO)[C@@H](/C=N/c2cccc3cn[nH]c23)C1,20.3